## Reaction energies (calculated, isolated molecules, 298.15 K, machine-learned potential, ±0.5 kcal/mol)

{"reaction": "CC#CBC[SiH3] + chlorine (ClCl) -> CC#CBC([SiH3])Cl + hydrogen chloride (Cl)", "type": "chlorination of a saturated carbon", "delta_h_kcal_per_mol": -24.5, "delta_g_kcal_per_mol": -23.9}
{"reaction": "CC#CBC[SiH3] + hydrogen ([H][H]) -> CC=CBC[SiH3]", "type": "hydrogenation of the C#C bond to C=C", "delta_h_kcal_per_mol": -33.7, "delta_g_kcal_per_mol": -24.1}
{"reaction": "CC#CBC[SiH3] + methane (C) -> C#CBC[SiH3] + ethane (CC)", "type": "exchange of groups with methane", "delta_h_kcal_per_mol": 8.4, "delta_g_kcal_per_mol": 8.5}
{"reaction": "CC#CBC[SiH3] + chlorine (ClCl) -> [SiH3]CBC#CCCl + hydrogen chloride (Cl)", "type": "chlorination of a saturated carbon", "delta_h_kcal_per_mol": -23.8, "delta_g_kcal_per_mol": -22.9}
{"reaction": "Cc1ccc(F)cc1S + nitric acid (O[N+](=O)[O-]) -> Cc1ccc(F)c([N+](=O)[O-])c1S + water (O)", "type": "nitration of the aromatic ring with nitric acid", "delta_h_kcal_per_mol": -22.5, "delta_g_kcal_per_mol": -20.9}
{"reaction": "Cc1ccc(F)cc1S + chlorine (ClCl) -> Cc1c(S)cc(F)cc1Cl + hydrogen chloride (Cl)", "type": "chlorination of the aromatic ring", "delta_h_kcal_per_mol": -28.0, "delta_g_kcal_per_mol": -27.5}
{"reaction": "Cc1ccc(F)cc1S + chlorine (ClCl) -> Cc1ccc(F)c(Cl)c1S + hydrogen chloride (Cl)", "type": "chlorination of the aromatic ring", "delta_h_kcal_per_mol": -27.6, "delta_g_kcal_per_mol": -26.8}
{"reaction": "Cc1ccc(F)cc1S + nitric acid (O[N+](=O)[O-]) -> Cc1cc([N+](=O)[O-])c(F)cc1S + water (O)", "type": "nitration of the aromatic ring with nitric acid", "delta_h_kcal_per_mol": -23.7, "delta_g_kcal_per_mol": -22.5}
{"reaction": "C#CCBCC#N + methane (C) -> C#CCBCC + hydrogen cyanide (C#N)", "type": "exchange of groups with methane", "delta_h_kcal_per_mol": 11.3, "delta_g_kcal_per_mol": 10.4}
{"reaction": "C#CCBCC#N + hydrogen ([H][H]) -> C=CCBCC#N", "type": "hydrogenation of the C#C bond to C=C", "delta_h_kcal_per_mol": -41.0, "delta_g_kcal_per_mol": -31.5}
{"reaction": "C#CCBCC#N + water (O) -> C#CCBCC(N)=O", "type": "addition of water to the C≡N bond", "delta_h_kcal_per_mol": -17.2, "delta_g_kcal_per_mol": -6.5}
{"reaction": "C#CCBCC#N + chlorine (ClCl) -> C#CCBC(Cl)C#N + hydrogen chloride (Cl)", "type": "chlorination of a saturated carbon", "delta_h_kcal_per_mol": -23.1, "delta_g_kcal_per_mol": -22.4}